Effects of one substituent (calculated, gas phase, 298.15 K, machine-learned potential, ±0.5 kcal/mol)

**Bond dissociation enthalpy**

substituent	molecule	product	bond dissociation enthalpy (kcal/mol)
vinyl	C=CCC(O)COC	[CH2]C=C + COC[CH]O	72.4
phenyl	COCC(O)Cc1ccccc1	COC[CH]O + [CH2]c1ccccc1	75.2
ethynyl	C#CCC(O)COC	C#C[CH2] + COC[CH]O	76.3
dimethylamino	COCC(O)CN(C)C	COC[CH]O + [CH2]N(C)C	79.0
methylthio	COCC(O)CSC	COC[CH]O + [CH2]SC	79.4
amino	COCC(O)CN	COC[CH]O + [CH2]N	80.5
formyl	COCC(O)CC=O	COC[CH]O + [CH2]C=O	80.6
cyano	COCC(O)CC#N	COC[CH]O + [CH2]C#N	80.7
mercapto	COCC(O)CS	COC[CH]O + [CH2]S	81.0
acetyl	COCC(O)CC(C)=O	COC[CH]O + [CH2]C(C)=O	82.4
acetamido	COCC(O)CNC(C)=O	COC[CH]O + [CH2]NC(C)=O	82.6
methoxy	COCC(O)COC	[CH2]OC + COC[CH]O	83.3
carboxy	COCC(O)CC(=O)O	COC[CH]O + [CH2]C(=O)O	84.1
cyclopropyl	COCC(O)CC1CC1	COC[CH]O + [CH2]C1CC1	84.2
methoxycarbonyl	COCC(O)CC(=O)OC	COC[CH]O + [CH2]C(=O)OC	84.2
hydroxy	COCC(O)CO	COC[CH]O + [CH2]O	85.4
carbamoyl	COCC(O)CC(N)=O	COC[CH]O + [CH2]C(N)=O	85.5
tert-butyl	COCC(O)CC(C)(C)C	COC[CH]O + [CH2]C(C)(C)C	85.7
chloro	COCC(O)CCl	COC[CH]O + [CH2]Cl	85.7
acetoxy	COCC(O)COC(C)=O	COC[CH]O + [CH2]OC(C)=O	86.3
methyl	CCC(O)COC	[CH2]C + COC[CH]O	86.4
ethyl	CCCC(O)COC	[CH2]CC + COC[CH]O	86.8
isopropyl	COCC(O)CC(C)C	COC[CH]O + [CH2]C(C)C	86.8
bromo	COCC(O)CBr	COC[CH]O + [CH2]Br	87.0
nitro	COCC(O)C[N+](=O)[O-]	COC[CH]O + [CH2][N+](=O)[O-]	87.4
H	COCC(C)O	COC[CH]O + [CH3]	87.5
hydroxymethyl	COCC(O)CCO	COC[CH]O + [CH2]CO	87.7
aminomethyl	COCC(O)CCN	COC[CH]O + [CH2]CN	87.9
benzyl	COCC(O)CCc1ccccc1	COC[CH]O + [CH2]Cc1ccccc1	88.1
fluoro	COCC(O)CF	COC[CH]O + [CH2]F	88.3
trifluoromethyl	COCC(O)CC(F)(F)F	COC[CH]O + [CH2]C(F)(F)F	88.8
methylsulfonyl	COCC(O)CS(C)(=O)=O	COC[CH]O + [CH2]S(C)(=O)=O	91.0

substituent	molecule	product	bond dissociation enthalpy (kcal/mol)
aminomethyl	NCC(O)C(=O)OCBr	NCC(O)C(=O)O[CH]Br + [H]	98.4
methoxy	COC(O)C(=O)OCBr	COC(O)C(=O)O[CH]Br + [H]	98.9
vinyl	C=CC(O)C(=O)OCBr	C=CC(O)C(=O)O[CH]Br + [H]	99.0
acetoxy	CC(=O)OC(O)C(=O)OCBr	CC(=O)OC(O)C(=O)O[CH]Br + [H]	99.2
benzyl	O=C(OCBr)C(O)Cc1ccccc1	O=C(O[CH]Br)C(O)Cc1ccccc1 + [H]	99.2
cyclopropyl	O=C(OCBr)C(O)C1CC1	O=C(O[CH]Br)C(O)C1CC1 + [H]	99.2
ethyl	CCC(O)C(=O)OCBr	CCC(O)C(=O)O[CH]Br + [H]	99.6
methylthio	CSC(O)C(=O)OCBr	CSC(O)C(=O)O[CH]Br + [H]	99.7
mercapto	O=C(OCBr)C(O)S	O=C(O[CH]Br)C(O)S + [H]	99.8
phenyl	O=C(OCBr)C(O)c1ccccc1	O=C(O[CH]Br)C(O)c1ccccc1 + [H]	99.8
amino	NC(O)C(=O)OCBr	NC(O)C(=O)O[CH]Br + [H]	99.9
H	O=C(CO)OCBr	O=C(CO)O[CH]Br + [H]	99.9
methyl	CC(O)C(=O)OCBr	CC(O)C(=O)O[CH]Br + [H]	99.9
methoxycarbonyl	COC(=O)C(O)C(=O)OCBr	COC(=O)C(O)C(=O)O[CH]Br + [H]	99.9
hydroxy	O=C(OCBr)C(O)O	O=C(O[CH]Br)C(O)O + [H]	99.9
ethynyl	C#CC(O)C(=O)OCBr	C#CC(O)C(=O)O[CH]Br + [H]	100.0
formyl	O=CC(O)C(=O)OCBr	O=CC(O)C(=O)O[CH]Br + [H]	100.0
bromo	O=C(OCBr)C(O)Br	O=C(O[CH]Br)C(O)Br + [H]	100.0
chloro	O=C(OCBr)C(O)Cl	O=C(O[CH]Br)C(O)Cl + [H]	100.0
hydroxymethyl	O=C(OCBr)C(O)CO	O=C(O[CH]Br)C(O)CO + [H]	100.1
fluoro	O=C(OCBr)C(O)F	O=C(O[CH]Br)C(O)F + [H]	100.1
isopropyl	CC(C)C(O)C(=O)OCBr	CC(C)C(O)C(=O)O[CH]Br + [H]	100.1
dimethylamino	CN(C)C(O)C(=O)OCBr	CN(C)C(O)C(=O)O[CH]Br + [H]	100.1
acetamido	CC(=O)NC(O)C(=O)OCBr	CC(=O)NC(O)C(=O)O[CH]Br + [H]	100.2
carbamoyl	NC(=O)C(O)C(=O)OCBr	NC(=O)C(O)C(=O)O[CH]Br + [H]	100.2
tert-butyl	CC(C)(C)C(O)C(=O)OCBr	CC(C)(C)C(O)C(=O)O[CH]Br + [H]	100.2
trifluoromethyl	O=C(OCBr)C(O)C(F)(F)F	O=C(O[CH]Br)C(O)C(F)(F)F + [H]	100.2
nitro	O=C(OCBr)C(O)[N+](=O)[O-]	O=C(O[CH]Br)C(O)[N+](=O)[O-] + [H]	100.4
cyano	N#CC(O)C(=O)OCBr	N#CC(O)C(=O)O[CH]Br + [H]	100.4
carboxy	O=C(O)C(O)C(=O)OCBr	O=C(O)C(O)C(=O)O[CH]Br + [H]	100.5
methylsulfonyl	CS(=O)(=O)C(O)C(=O)OCBr	CS(=O)(=O)C(O)C(=O)O[CH]Br + [H]	100.5
acetyl	CC(=O)C(O)C(=O)OCBr	CC(=O)C(O)C(=O)O[CH]Br + [H]	100.6

**Proton affinity**

substituent	molecule	product	proton affinity (kcal/mol)
nitro	O=[N+]([O-])c1nccc(Cc2ccccc2)n1	O=[N+]([O-])c1nc(Cc2ccccc2)cc[nH+]1	208.1
methylsulfonyl	CS(=O)(=O)c1nccc(Cc2ccccc2)n1	CS(=O)(=O)c1nc(Cc2ccccc2)cc[nH+]1	217.0
carboxy	O=C(O)c1nccc(Cc2ccccc2)n1	O=C(O)c1nc(Cc2ccccc2)cc[nH+]1	218.2
H	c1ccc(Cc2ccncn2)cc1	c1ccc(Cc2cc[nH+]cn2)cc1	219.3
formyl	O=Cc1nccc(Cc2ccccc2)n1	O=Cc1nc(Cc2ccccc2)cc[nH+]1	220.3
ethyl	CCc1nccc(Cc2ccccc2)n1	CCc1nc(Cc2ccccc2)cc[nH+]1	225.7
dihydroxyboryl	OB(O)c1nccc(Cc2ccccc2)n1	OB(O)c1nc(Cc2ccccc2)cc[nH+]1	226.3
methoxymethyl	COCc1nccc(Cc2ccccc2)n1	COCc1nc(Cc2ccccc2)cc[nH+]1	231.2
dimethylamino	CN(C)c1nccc(Cc2ccccc2)n1	CN(C)c1nc(Cc2ccccc2)cc[nH+]1	231.5